Electron affinities of radicals, calculated (gas phase, 298.15 K, ±2 kJ/mol)

| radical | anion | electron affinity (kJ/mol) |
| --- | --- | --- |
| COC(=O)[C](C)CCF | COC(=O)[C-](C)CCF | 157 |